**Conformers, calculated (gas phase, atoms numbered as in the SMILES, hydrogens last, ±0.1 kcal/mol)**

CC[C@H]1CC[C@@H](c2ccc(C(F)(F)F)cc2)C1

conformer	shape	relative energy (kcal/mol)
1	C1-C2-C3-C4 63°; C5-C6-C7-C8 62°; C9-C10-C11-F12 37°	0.00
2	C1-C2-C3-C4 178°; C5-C6-C7-C8 -127°; C9-C10-C11-F12 35°	0.10
3	C1-C2-C3-C4 -180°; C5-C6-C7-C8 -118°; C9-C10-C11-F12 173°	0.12
4	C1-C2-C3-C4 64°; C5-C6-C7-C8 -129°; C9-C10-C11-F12 94°	0.15
5	C1-C2-C3-C4 179°; C5-C6-C7-C8 -38°; C9-C10-C11-F12 -80°	0.84

Cc1cc(N(C)[C@H]2CN[C@H]3CCCN[C@H]23)ncn1

conformer	shape	relative energy (kcal/mol)
1	C3-C4-N5-C6 1°; C4-N5-C7-C8 126°; N9 on C10 equatorial; C7 on C15 equatorial	0.00
2	C3-C4-N5-C6 -171°; C4-N5-C7-C8 138°; N9 on C10 equatorial; C7 on C15 equatorial	0.41
3	C3-C4-N5-C6 1°; C4-N5-C7-C8 127°; N9 on C10 equatorial; C7 on C15 equatorial	0.55
4	C3-C4-N5-C6 171°; C4-N5-C7-C8 -61°; N9 on C10 equatorial; C7 on C15 equatorial	1.32
5	C3-C4-N5-C6 -8°; C4-N5-C7-C8 -65°; N9 on C10 equatorial; C7 on C15 equatorial	3.20

Cc1cc(N(C)[C@H]2CN[C@H]3CCCN[C@@H]23)ncn1

conformer	shape	relative energy (kcal/mol)
1	C3-C4-N5-C6 14°; C4-N5-C7-C8 156°; N9 on C10 axial; C7 on C15 equatorial	0.00
2	C3-C4-N5-C6 -168°; C4-N5-C7-C8 159°; N9 on C10 axial; C7 on C15 equatorial	2.31
3	C3-C4-N5-C6 -13°; C4-N5-C7-C8 -48°; N9 on C10 axial; C7 on C15 equatorial; hydrogen bond N14-H···N16 2.16 Å	3.42
4	C3-C4-N5-C6 8°; C4-N5-C7-C8 144°	3.48
5	C3-C4-N5-C6 11°; C4-N5-C7-C8 157°	4.04

Cc1cc(N(C)[C@H]2CN[C@@H]3CCCN[C@H]32)ncn1

conformer	shape	relative energy (kcal/mol)
1	C3-C4-N5-C6 174°; C4-N5-C7-C8 -34°; N9 on C10 equatorial; C7 on C15 equatorial	0.00
2	C3-C4-N5-C6 17°; C4-N5-C7-C8 158°	0.39
3	C3-C4-N5-C6 -178°; C4-N5-C7-C8 148°	1.96
4	C3-C4-N5-C6 -1°; C4-N5-C7-C8 132°	3.15